# Proton affinities, calculated (gas phase, 298.15 K, machine-learned potential, ±0.5 kcal/mol)

## COC=CCSC

| ion formed | atom | proton affinity (kcal/mol) |
| --- | --- | --- |
| COC=CC[SH+]C | S | 208.4 |
| C[OH+]C=CCSC | O | 201.4 |

## CC(=O)C1CCCC(C=O)N1

| ion formed | atom | proton affinity (kcal/mol) |
| --- | --- | --- |
| CC(=O)C1CCCC(C=O)[NH2+]1 | N | 227.1 |

## CC(=O)C1COC(C)C1

| ion formed | atom | proton affinity (kcal/mol) |
| --- | --- | --- |
| CC(=[OH+])C1COC(C)C1 | O | 208.9 |
| CC(=O)C1C[OH+]C(C)C1 | O | 208.7 |